# Conformers, computed (gas phase, atoms numbered as in the SMILES, hydrogens last, ±0.4 kJ/mol)

## O=C=C(C[C@@H]1CO1)c1ccco1

conformer,shape,energy above the lowest (kJ/mol)
1,C2-C3-C4-C5 90°; C3-C4-C5-C6 14°; C2-C3-C8-C9 -174°,0.0
2,C2-C3-C4-C5 111°; C3-C4-C5-C6 158°; C2-C3-C8-C9 -175°,0.8
3,C2-C3-C4-C5 102°; C3-C4-C5-C6 -99°; C2-C3-C8-C9 179°,2.2
4,C2-C3-C4-C5 -101°; C3-C4-C5-C6 -99°; C2-C3-C8-C9 -171°,3.1
5,C2-C3-C4-C5 -102°; C3-C4-C5-C6 22°; C2-C3-C8-C9 173°,4.1

## C#CC[C@@H]1CC[C@H](c2ccc(OC)cc2)C1=O

conformer,shape,energy above the lowest (kJ/mol)
1,C2-C3-C4-C5 57°; C6-C7-C8-C9 -1°; C10-C11-O12-C13 179°,0.0
2,C2-C3-C4-C5 -64°; C6-C7-C8-C9 175°; C10-C11-O12-C13 -180°,1.1
3,C2-C3-C4-C5 -65°; C6-C7-C8-C9 175°; C10-C11-O12-C13 0°,1.2
4,C2-C3-C4-C5 52°; C6-C7-C8-C9 111°; C10-C11-O12-C13 179°,1.8
5,C2-C3-C4-C5 -66°; C6-C7-C8-C9 116°; C10-C11-O12-C13 1°,3.1

## C=C[C@@H](O/C=C\S)c1ccco1

conformer,shape,energy above the lowest (kJ/mol)
1,C1-C2-C3-O4 -121°; C2-C3-O4-C5 -164°; C3-O4-C5-C6 -155°; C5-C6-S7-H19 -3°; C2-C3-C8-C9 -102°,0.0
2,C1-C2-C3-O4 127°; C2-C3-O4-C5 -167°; C3-O4-C5-C6 -160°; C5-C6-S7-H19 -4°; C2-C3-C8-C9 -104°,0.6
3,C1-C2-C3-O4 120°; C2-C3-O4-C5 -69°; C3-O4-C5-C6 175°; C5-C6-S7-H19 -1°; C2-C3-C8-C9 128°,1.7
4,C1-C2-C3-O4 -1°; C2-C3-O4-C5 -80°; C3-O4-C5-C6 160°; C5-C6-S7-H19 -1°; C2-C3-C8-C9 -127°,2.3
5,C1-C2-C3-O4 117°; C2-C3-O4-C5 69°; C3-O4-C5-C6 -158°; C5-C6-S7-H19 -1°; C2-C3-C8-C9 -5°,4.0

## C[C@@H](C(=O)CC(F)(F)F)n1nnnc1C(=O)Cc1nnsn1

conformer,shape,energy above the lowest (kJ/mol)
1,C1-C2-C3-O4 93°; C2-C3-C5-C6 165°; C3-C5-C6-F7 64°; C1-C2-N10-N11 -7°; N13-C14-C15-O16 -175°,0.0
2,C1-C2-C3-O4 98°; C2-C3-C5-C6 124°; C3-C5-C6-F7 -56°; C1-C2-N10-N11 -5°; N13-C14-C15-O16 177°,1.6
3,C1-C2-C3-O4 147°; C2-C3-C5-C6 -74°; C3-C5-C6-F7 62°; C1-C2-N10-N11 106°; N13-C14-C15-O16 -173°,2.4
4,C1-C2-C3-O4 91°; C2-C3-C5-C6 164°; C3-C5-C6-F7 -177°; C1-C2-N10-N11 -4°; N13-C14-C15-O16 173°,3.3
5,C1-C2-C3-O4 152°; C2-C3-C5-C6 -171°; C3-C5-C6-F7 178°; C1-C2-N10-N11 105°; N13-C14-C15-O16 -171°,5.5

## C=CC/C=C/[C@@H](C=O)N(C)C

conformer,shape,energy above the lowest (kJ/mol)
1,C1-C2-C3-C4 -10°; C2-C3-C4-C5 116°; C4-C5-C6-C7 107°; C5-C6-C7-O8 -102°; C5-C6-N9-C10 -180°,0.0
2,C1-C2-C3-C4 -117°; C2-C3-C4-C5 -115°; C4-C5-C6-C7 111°; C5-C6-C7-O8 -106°; C5-C6-N9-C10 59°,0.3
3,C1-C2-C3-C4 118°; C2-C3-C4-C5 118°; C4-C5-C6-C7 109°; C5-C6-C7-O8 -106°; C5-C6-N9-C10 -180°,0.4
4,C1-C2-C3-C4 118°; C2-C3-C4-C5 -11°; C4-C5-C6-C7 108°; C5-C6-C7-O8 -106°; C5-C6-N9-C10 58°,0.8
5,C1-C2-C3-C4 119°; C2-C3-C4-C5 -117°; C4-C5-C6-C7 111°; C5-C6-C7-O8 -106°; C5-C6-N9-C10 -179°,1.5

## C=CC/C=C\[C@@H](C=O)N(C)C

conformer,shape,energy above the lowest (kJ/mol)
1,C1-C2-C3-C4 -9°; C2-C3-C4-C5 95°; C4-C5-C6-C7 91°; C5-C6-C7-O8 -102°; C5-C6-N9-C10 -179°,0.0
2,C1-C2-C3-C4 116°; C2-C3-C4-C5 121°; C4-C5-C6-C7 135°; C5-C6-C7-O8 -12°; C5-C6-N9-C10 71°,4.9
3,C1-C2-C3-C4 -116°; C2-C3-C4-C5 -119°; C4-C5-C6-C7 138°; C5-C6-C7-O8 -12°; C5-C6-N9-C10 72°,5.1
4,C1-C2-C3-C4 122°; C2-C3-C4-C5 -121°; C4-C5-C6-C7 139°; C5-C6-C7-O8 -10°; C5-C6-N9-C10 71°,6.8
5,C1-C2-C3-C4 117°; C2-C3-C4-C5 119°; C4-C5-C6-C7 -79°; C5-C6-C7-O8 -100°; C5-C6-N9-C10 57°,6.9